**Bond strengths, calculated (isolated molecules, 298.15 K, ±0.018 eV)**

C1NC2OCOC2N1

bond	radicals formed	bond dissociation enthalpy (eV)
C-H	[CH]1NC2OCOC2N1 + [H]	3.919
N-H	C1[N]C2OCOC2N1 + [H]	4.268
C-H	C1N[C]2OCOC2N1 + [H]	4.257
C-H	[CH]1OC2NCNC2O1 + [H]	4.121

CCC=N

bond	radicals formed	bond dissociation enthalpy (eV)
C-C	[CH3] + [CH2]C=N	3.428
C-C	[CH2]C + [CH]=N	3.828
C-H	[CH2]CC=N + [H]	4.404
C-H	C[CH]C=N + [H]	3.777
C-H	CC[C]=N + [H]	4.117
N-H	CCC=[N] + [H]	3.868

CC=NC(=O)C[SiH3]

bond	radicals formed	bond dissociation enthalpy (eV)
C-C	[CH3] + [CH]=NC(=O)C[SiH3]	4.044
C-N	CC=[N] + O=[C]C[SiH3]	3.312
C-C	CC=N[C]=O + [CH2][SiH3]	3.129
C-Si	[CH2]C(=O)N=CC + [SiH3]	3.581
C-H	[CH2]C=NC(=O)C[SiH3] + [H]	3.937
C-H	C[C]=NC(=O)C[SiH3] + [H]	4.255
C-H	CC=NC(=O)[CH][SiH3] + [H]	4.123
Si-H	CC=NC(=O)C[SiH2] + [H]	4.032

N=CCF

bond	radicals formed	bond dissociation enthalpy (eV)
C-C	[CH]=N + [CH2]F	3.878
C-F	[CH2]C=N + [F]	4.360
N-H	[N]=CCF + [H]	3.974
C-H	N=[C]CF + [H]	4.211
C-H	N=C[CH]F + [H]	3.830